One bond to hydrogen stretched or pressed, calculated positions (bohr) and forces (hartree/bohr, ±0.00018). Atoms in the order of the SMILES, hydrogens last

molecule,bond,relaxed length (bohr),length (bohr),"force on H, away from its neighbour (hartree/bohr)",energy above the relaxed shape (hartree)
O=[N+]([O-])c1ccc([C@H]2C[C@@H]2/C=C\S)cc1,C10–H21,2.050,2.666,-0.0868,0.0364
C=C(C)CC(=O)C(=O)CCC(=O)O,C3–H17,2.063,2.683,-0.0851,0.0359
CS/C=C\OCC=O,C1–H9,2.055,1.891,0.0732,0.0055

O=[N+]([O-])c1ccc([C@H]2C[C@@H]2/C=C\S)cc1:

O1: at (-9.442, 1.698, 1.311); force (0.0003, -0.0001, 0.0000)
N2: at (-7.675, 2.303, 2.672); force (-0.0005, 0.0001, -0.0001)
O3: at (-7.848, 3.685, 4.514); force (0.0001, 0.0001, 0.0002)
C4: at (-5.170, 1.300, 2.049); force (0.0002, -0.0001, -0.0002)
C5: at (-4.912, -0.266, -0.036); force (-0.0002, 0.0003, 0.0002)
C6: at (-2.537, -1.206, -0.617); force (-0.0004, -0.0007, -0.0006)
C7: at (-0.433, -0.599, 0.862); force (-0.0005, -0.0002, 0.0012)
C8: at (2.129, -1.533, 0.256); force (-0.0031, 0.0023, -0.0042)
C9: at (2.542, -3.987, -1.130); force (-0.0022, 0.0012, -0.0040)
C10: at (3.050, -1.552, -2.471); force (-0.0480, 0.0204, -0.0479)
C11: at (5.687, -0.776, -3.015); force (-0.0066, -0.0011, -0.0028)
C12: at (6.584, 1.558, -2.650); force (0.0000, 0.0026, 0.0011)
S13: at (4.950, 4.188, -1.498); force (0.0004, -0.0008, -0.0008)
C14: at (-0.768, 0.990, 2.945); force (0.0000, -0.0003, -0.0001)
C15: at (-3.131, 1.948, 3.556); force (0.0003, 0.0006, 0.0004)
H16: at (-6.548, -0.722, -1.161); force (0.0000, -0.0001, 0.0000)
H17: at (-2.334, -2.430, -2.242); force (0.0001, 0.0002, 0.0005)
H18: at (3.561, -1.036, 1.626); force (0.0003, 0.0009, -0.0001)
H19: at (0.889, -5.063, -1.655); force (0.0000, -0.0001, 0.0006)
H20: at (4.158, -5.097, -0.562); force (0.0004, -0.0003, -0.0008)
H21: at (1.211, -0.802, -4.249); force (0.0601, -0.0238, 0.0579)
H22: at (6.966, -2.184, -3.769); force (-0.0005, -0.0003, -0.0004)
H23: at (8.534, 1.996, -3.081); force (0.0000, -0.0002, 0.0002)
H24: at (2.674, 3.102, -1.319); force (-0.0002, -0.0002, -0.0002)
H25: at (0.847, 1.482, 4.098); force (-0.0001, 0.0000, 0.0000)
H26: at (-3.409, 3.177, 5.159); force (0.0000, -0.0002, -0.0002)

C=C(C)CC(=O)C(=O)CCC(=O)O:

C1: at (1.620, -5.163, 4.894); force (0.0009, -0.0010, 0.0003)
C2: at (2.786, -3.497, 3.405); force (0.0053, 0.0060, 0.0004)
C3: at (5.419, -3.891, 2.441); force (0.0366, 0.0505, 0.0205)
C4: at (1.508, -1.090, 2.630); force (-0.0004, 0.0002, 0.0000)
C5: at (0.878, -0.963, -0.145); force (0.0002, 0.0000, 0.0002)
O6: at (1.174, -2.665, -1.640); force (0.0001, -0.0003, -0.0001)
C7: at (-0.206, 1.559, -1.087); force (-0.0001, 0.0000, 0.0000)
O8: at (-0.058, 3.423, 0.227); force (0.0001, 0.0000, 0.0000)
C9: at (-1.343, 1.552, -3.696); force (-0.0002, 0.0002, 0.0002)
C10: at (-2.763, 3.978, -4.222); force (0.0004, 0.0001, -0.0003)
C11: at (-5.038, 4.223, -2.538); force (-0.0004, 0.0000, 0.0003)
O12: at (-5.840, 2.598, -1.164); force (0.0000, 0.0000, 0.0000)
O13: at (-6.140, 6.503, -2.766); force (-0.0001, 0.0001, 0.0001)
H14: at (-0.279, -4.835, 5.574); force (-0.0001, -0.0002, -0.0007)
H15: at (2.540, -6.895, 5.465); force (0.0003, 0.0000, 0.0004)
H16: at (6.210, -5.650, 3.151); force (0.0036, 0.0037, 0.0022)
H17: at (7.013, -1.874, 3.208); force (-0.0503, -0.0640, -0.0248)
H18: at (5.433, -3.950, 0.382); force (0.0038, 0.0054, 0.0016)
H19: at (2.665, 0.565, 3.069); force (0.0003, -0.0004, 0.0001)
H20: at (-0.262, -0.808, 3.656); force (-0.0002, -0.0002, 0.0000)
H21: at (-2.562, -0.096, -3.871); force (0.0000, -0.0001, 0.0000)
H22: at (0.192, 1.275, -5.045); force (0.0001, 0.0000, -0.0002)
H23: at (-3.421, 4.042, -6.173); force (0.0000, 0.0000, 0.0000)
H24: at (-1.574, 5.632, -3.932); force (-0.0001, -0.0001, 0.0001)
H25: at (-7.576, 6.498, -1.640); force (0.0002, -0.0001, -0.0002)

CS/C=C\OCC=O:

C1: at (1.529, -1.587, 3.920); force (-0.0673, 0.0185, -0.0018)
S2: at (1.240, 1.413, 2.324); force (-0.0006, 0.0008, 0.0001)
C3: at (2.718, 0.604, -0.535); force (0.0005, -0.0002, 0.0006)
C4: at (1.791, 0.516, -2.891); force (-0.0003, 0.0000, -0.0005)
O5: at (-0.512, 1.013, -3.864); force (0.0002, 0.0000, 0.0000)
C6: at (-2.497, 1.692, -2.234); force (-0.0001, -0.0001, 0.0000)
C7: at (-3.306, -0.400, -0.465); force (-0.0004, 0.0005, 0.0003)
O8: at (-2.711, -2.583, -0.704); force (0.0001, -0.0003, -0.0001)
H9: at (3.343, -2.116, 3.982); force (0.0705, -0.0197, 0.0022)
H10: at (0.834, -1.322, 5.836); force (-0.0013, 0.0003, -0.0003)
H11: at (0.405, -3.005, 2.946); force (-0.0015, 0.0003, 0.0001)
H12: at (4.694, 0.102, -0.378); force (0.0000, 0.0000, -0.0003)
H13: at (3.057, -0.011, -4.405); force (0.0000, 0.0000, 0.0001)
H14: at (-2.041, 3.373, -1.131); force (0.0000, -0.0001, 0.0000)
H15: at (-4.100, 2.129, -3.457); force (0.0000, 0.0000, 0.0000)
H16: at (-4.598, 0.228, 1.050); force (0.0001, 0.0000, -0.0003)